# Heats of reaction, calculated (gas phase, 298.15 K, from a machine-learned potential, ±0.03 eV)

| reaction | heat of reaction (eV) | Gibbs energy of reaction (eV) |
| --- | --- | --- |
| O=C1CC(CO)CN1CCCl + Cl -> CCN1CC(CO)CC1=O + ClCl | 1.233 | 1.193 |
| CCN1CC(C)CC1=O + CO -> CCN1CC(CO)CC1=O + C | -0.259 | -0.175 |
| C=C1CC(=O)N(CC)C1 + O -> CCN1CC(CO)CC1=O | -0.378 | 0.117 |
| CCN1CC(CO)C(Cl)C1=O + Cl -> CCN1CC(CO)CC1=O + ClCl | 1.178 | 1.145 |